## Computed heats of reaction (gas phase, 298.15 K, ±4 kJ/mol)

reaction	type	heat of reaction (kJ/mol)	ΔG (kJ/mol)
CC(C)CC(=S)OCOC(F)(F)F + ClCl ⇌ CC(C)(Cl)CC(=S)OCOC(F)(F)F + Cl	chlorination of a saturated carbon	-129.7	-125.1
CC(C)CC(=S)OCc1ccc(C#N)cc1 + O ⇌ CC(C)CC(=S)OCc1ccc(C(N)=O)cc1	addition of water to the C≡N bond	-74.0	-25.8
CCC(=S)OCCC(=O)O + C ⇌ CCC + O=C(O)CCOC=S	exchange of groups with methane	38.1	31.7
CCC(=S)OCCc1ccccc1 + O[N+](=O)[O-] ⇌ CCC(=S)OCCc1ccc([N+](=O)[O-])cc1 + O	nitration of the aromatic ring with nitric acid	-129.7	-122.2